## Computed reaction enthalpies from bond strengths (isolated molecules, 298.15 K, bond dissociation enthalpies in kJ/mol, ±3 kJ/mol)

CNC1CCCC1CCO[Si](C)(C)C + hydrogen chloride (Cl) -> C[Si](C)(C)OCCCl + CNC1CCCC1; broken C-C in CNC1CCCC1CCO[Si](C)(C)C 373.0, Cl-H in hydrogen chloride (Cl) 431.1; formed C-Cl in C[Si](C)(C)OCCCl 357.8, C-H in CNC1CCCC1 406.8; ΔH 804.1 - 764.6 = 39.5 kJ/mol